**Computed conformers of OCC[C@]1(S)CCC[C@H](SC/C=C/c2cccc3ccccc23)C1 (isolated molecules, atoms numbered as in the SMILES, hydrogens last, machine-learned potential, ±0.4 kJ/mol)**

conformer: shape | energy above the lowest (kJ/mol)
1: H25-O1-C2-C3 -56°; O1-C2-C3-C4 80°; C2-C3-C4-S5 -59°; C3-C4-S5-H30 -59°; C8-C9-S10-C11 176°; C3 on C4 equatorial; S5 on C4 axial; S10 on C9 equatorial | 0.0
2: H25-O1-C2-C3 56°; O1-C2-C3-C4 78°; C2-C3-C4-S5 -165°; C3-C4-S5-H30 -171°; C8-C9-S10-C11 170°; C3 on C4 equatorial; S5 on C4 axial; S10 on C9 equatorial | 12.6
3: H25-O1-C2-C3 173°; O1-C2-C3-C4 60°; C2-C3-C4-S5 160°; C3-C4-S5-H30 55°; C8-C9-S10-C11 -59°; C3 on C4 equatorial; S5 on C4 axial; S10 on C9 equatorial | 27.9
4: H25-O1-C2-C3 -179°; O1-C2-C3-C4 62°; C2-C3-C4-S5 -83°; C3-C4-S5-H30 50°; C8-C9-S10-C11 69°; C3 on C4 equatorial; S5 on C4 axial; S10 on C9 equatorial | 29.0
5: H25-O1-C2-C3 58°; O1-C2-C3-C4 62°; C2-C3-C4-S5 -76°; C3-C4-S5-H30 61°; C8-C9-S10-C11 75°; C3 on C4 equatorial; S5 on C4 axial; S10 on C9 equatorial | 30.1